Conformers (calculated, isolated molecules, atoms numbered as in the SMILES, hydrogens last, ±0.1 kcal/mol)

CC(=O)c1nc(Br)co1

| conformer | shape | energy above the lowest (kcal/mol) |
| --- | --- | --- |
| 1 | C1-C2-C4-N5 0° | 0.00 |
| 2 | C1-C2-C4-N5 180° | 2.60 |

CN(C)[C@@H]1C=CCC[C@H]1C(C)(C)C

| conformer | shape | energy above the lowest (kcal/mol) |
| --- | --- | --- |
| 1 | C1-N2-C4-C5 -72°; C8-C9-C10-C11 -40° | 0.00 |
| 2 | C1-N2-C4-C5 -161°; C8-C9-C10-C11 79° | 0.45 |
| 3 | C1-N2-C4-C5 -63°; C8-C9-C10-C11 79° | 1.63 |
| 4 | C1-N2-C4-C5 -162°; C8-C9-C10-C11 -50° | 4.00 |

COC(CC#N)(OC)Oc1ccccc1

| conformer | shape | energy above the lowest (kcal/mol) |
| --- | --- | --- |
| 1 | C1-O2-C3-C4 94°; O2-C3-C4-C5 -64°; O2-C3-O7-C8 55°; O2-C3-O9-C10 170°; C3-O9-C10-C11 -115° | 0.00 |
| 2 | C1-O2-C3-C4 -176°; O2-C3-C4-C5 69°; O2-C3-O7-C8 -175°; O2-C3-O9-C10 72°; C3-O9-C10-C11 -50° | 0.43 |
| 3 | C1-O2-C3-C4 -179°; O2-C3-C4-C5 176°; O2-C3-O7-C8 -60°; O2-C3-O9-C10 73°; C3-O9-C10-C11 -63° | 0.46 |
| 4 | C1-O2-C3-C4 175°; O2-C3-C4-C5 -62°; O2-C3-O7-C8 -58°; O2-C3-O9-C10 168°; C3-O9-C10-C11 70° | 0.58 |
| 5 | C1-O2-C3-C4 -64°; O2-C3-C4-C5 83°; O2-C3-O7-C8 60°; O2-C3-O9-C10 178°; C3-O9-C10-C11 24° | 1.39 |

C=C/C=C(\B(O)O)C(=O)OC(C)=O

| conformer | shape | energy above the lowest (kcal/mol) |
| --- | --- | --- |
| 1 | C1-C2-C3-C4 179°; C3-C4-B5-O6 5°; C4-B5-O6-H18 -179°; C4-B5-O7-H19 0°; C3-C4-C8-O9 175°; hydrogen bond O7-H···O9 1.85 Å | 0.00 |
| 2 | C1-C2-C3-C4 -180°; C3-C4-B5-O6 -3°; C4-B5-O6-H18 -180°; C4-B5-O7-H19 0°; C3-C4-C8-O9 -177°; hydrogen bond O7-H···O9 1.84 Å | 0.03 |
| 3 | C1-C2-C3-C4 180°; C3-C4-B5-O6 -167°; C4-B5-O6-H18 -3°; C4-B5-O7-H19 -179°; C3-C4-C8-O9 0° | 2.43 |
| 4 | C1-C2-C3-C4 -177°; C3-C4-B5-O6 133°; C4-B5-O6-H18 178°; C4-B5-O7-H19 179°; C3-C4-C8-O9 -16° | 8.71 |
| 5 | C1-C2-C3-C4 179°; C3-C4-B5-O6 35°; C4-B5-O6-H18 -178°; C4-B5-O7-H19 178°; C3-C4-C8-O9 18° | 9.46 |

C[Si](C)(C)C[P@@](COc1ccc[nH]1)C(F)(F)c1cncnc1

| conformer | shape | energy above the lowest (kcal/mol) |
| --- | --- | --- |
| 1 | C1-Si2-C5-P6 -175°; Si2-C5-P6-C7 81°; C5-P6-C7-O8 29°; P6-C7-O8-C9 165°; C7-O8-C9-C10 7° | 0.00 |
| 2 | C1-Si2-C5-P6 -56°; Si2-C5-P6-C7 82°; C5-P6-C7-O8 46°; P6-C7-O8-C9 -179°; C7-O8-C9-C10 0° | 0.53 |
| 3 | C1-Si2-C5-P6 163°; Si2-C5-P6-C7 69°; C5-P6-C7-O8 35°; P6-C7-O8-C9 -172°; C7-O8-C9-C10 0° | 1.24 |
| 4 | C1-Si2-C5-P6 -54°; Si2-C5-P6-C7 91°; C5-P6-C7-O8 -166°; P6-C7-O8-C9 -179°; C7-O8-C9-C10 -1° | 2.62 |
| 5 | C1-Si2-C5-P6 61°; Si2-C5-P6-C7 97°; C5-P6-C7-O8 -84°; P6-C7-O8-C9 171°; C7-O8-C9-C10 6° | 2.65 |

O=S(=O)(N[C@@H]1CC[C@@H]2OCC[C@H]2C1)c1nc[nH]n1

| conformer | shape | energy above the lowest (kcal/mol) |
| --- | --- | --- |
| 1 | O1-S2-N4-C5 -179°; S2-N4-C5-C6 -142°; O1-S2-C14-N15 81°; N4 on C5 axial; O9 on C8 equatorial; C11 on C12 equatorial | 0.00 |
| 2 | O1-S2-N4-C5 -37°; S2-N4-C5-C6 -131°; O1-S2-C14-N15 67°; N4 on C5 axial; O9 on C8 equatorial; C11 on C12 equatorial | 0.37 |
| 3 | O1-S2-N4-C5 36°; S2-N4-C5-C6 -106°; O1-S2-C14-N15 -71°; N4 on C5 axial; O9 on C8 equatorial; C11 on C12 equatorial | 0.86 |
| 4 | O1-S2-N4-C5 31°; S2-N4-C5-C6 -159°; O1-S2-C14-N15 34°; N4 on C5 axial; O9 on C8 equatorial; C11 on C12 equatorial | 1.08 |
| 5 | O1-S2-N4-C5 162°; S2-N4-C5-C6 -152°; O1-S2-C14-N15 -85°; N4 on C5 axial; O9 on C8 equatorial; C11 on C12 equatorial | 1.14 |